## Bond dissociation enthalpy by substituent (computed, gas phase, 298.15 K, ±1.7 kJ/mol)

substituent: molecule; product; bond dissociation enthalpy (kJ/mol)
H: CC#CCC; [CH2]C#CC + [CH3]; 327
chloro: CC#CCCCl; [CH2]C#CC + [CH2]Cl; 323
bromo: CC#CCCBr; [CH2]C#CC + [CH2]Br; 327
amino: CC#CCCN; [CH2]C#CC + [CH2]N; 300
propargyl: C#CCCCC#CC; C#CC[CH2] + [CH2]C#CC; 333